# Bond lengths and angles, computed (gas phase, atoms numbered as in the SMILES, hydrogens last)

## CC(=O)c1csc(F)n1

bond    length (Å)
C1-C2   1.500
C2=O3   1.214
C2-C4   1.488
C4:C5   1.363
C5:S6   1.713
S6:C7   1.726
C7-F8   1.316
C7:N9   1.279
N9:C4   1.384
C1-H10  1.089
C1-H11  1.089
C1-H12  1.085
C5-H13  1.076

angle     value (degrees)
C1-C2-O3  123.2
C1-C2-C4  117.1
O3-C2-C4  119.7
C2-C4-C5  123.4
C2-C4-N9  120.8
C5-C4-N9  115.8
C4-C5-S6  110.1
C5-S6-C7  87.9
S6-C7-F8  119.2
S6-C7-N9  117.5
F8-C7-N9  123.3
C7-N9-C4  108.7

## CC(=O)c1csc(N(C)C)n1

bond     length (Å)
C1-C2    1.502
C2=O3    1.215
C2-C4    1.486
C4:C5    1.361
C5:S6    1.715
S6:C7    1.752
C7-N8    1.365
N8-C9    1.447
N8-C10   1.453
C7:N11   1.303
N11:C4   1.379
C1-H12   1.085
C1-H13   1.090
C1-H14   1.089
C5-H15   1.076
C9-H16   1.089
C9-H17   1.087
C9-H18   1.095
C10-H19  1.094
C10-H20  1.087
C10-H21  1.085

angle      value (degrees)
C1-C2-O3   122.6
C1-C2-C4   117.0
O3-C2-C4   120.4
C2-C4-C5   123.1
C2-C4-N11  120.6
C5-C4-N11  116.3
C4-C5-S6   109.8
C5-S6-C7   89.1
S6-C7-N8   121.3
S6-C7-N11  114.5
N8-C7-N11  124.2
C7-N8-C9   118.0
C7-N8-C10  116.0
C9-N8-C10  116.4

## CC(=O)c1csc(N)n1

bond    length (Å)
C1-C2   1.502
C2=O3   1.215
C2-C4   1.486
C4:C5   1.361
C5:S6   1.715
S6:C7   1.742
C7-N8   1.376
C7:N9   1.296
N9:C4   1.382
C1-H10  1.089
C1-H11  1.085
C1-H12  1.089
C5-H13  1.076
N8-H14  1.007
N8-H15  1.005

angle     value (degrees)
C1-C2-O3  122.7
C1-C2-C4  117.0
O3-C2-C4  120.2
C2-C4-C5  123.2
C2-C4-N9  120.7
C5-C4-N9  116.1
C4-C5-S6  109.8
C5-S6-C7  89.1
S6-C7-N8  121.0
S6-C7-N9  115.1
N8-C7-N9  123.8
C7-N9-C4  110.0

## CC(=O)c1csc([N+](=O)[O-])n1

bond    length (Å)
C1-C2   1.499
C2=O3   1.213
C2-C4   1.491
C4:C5   1.372
C5:S6   1.701
S6:C7   1.714
C7-N8   1.459
N8=O9   1.213
N8-O10  1.226
C7:N11  1.289
N11:C4  1.371
C1-H12  1.090
C1-H13  1.089
C1-H14  1.085
C5-H15  1.077

angle      value (degrees)
C1-C2-O3   123.7
C1-C2-C4   117.0
O3-C2-C4   119.3
C2-C4-C5   123.7
C2-C4-N11  121.0
C5-C4-N11  115.2
C4-C5-S6   110.5
C5-S6-C7   87.9
S6-C7-N8   119.2
S6-C7-N11  117.6
N8-C7-N11  123.2
C7-N8-O9   118.1
C7-N8-O10  115.2
O9-N8-O10  126.7

## CC(=O)c1nc(C(N)=O)cs1

bond     length (Å)
C1-C2    1.500
C2=O3    1.213
C2-C4    1.486
C4:N5    1.307
N5:C6    1.368
C6-C7    1.489
C7-N8    1.351
C7=O9    1.217
C6:C10   1.369
C10:S11  1.699
S11:C4   1.724
C1-H12   1.089
C1-H13   1.085
C1-H14   1.089
N8-H15   1.003
N8-H16   1.002
C10-H17  1.076

angle       value (degrees)
C1-C2-O3    123.8
C1-C2-C4    116.9
O3-C2-C4    119.3
C2-C4-N5    124.9
C2-C4-S11   120.0
N5-C4-S11   115.1
C4-N5-C6    110.1
N5-C6-C7    121.4
N5-C6-C10   115.3
C7-C6-C10   123.3
C6-C7-N8    114.1
C6-C7-O9    121.5
N8-C7-O9    124.5
C6-C10-S11  110.3

## CC(=O)c1nc(C=O)cs1

bond    length (Å)
C1-C2   1.498
C2=O3   1.213
C2-C4   1.487
C4:N5   1.304
N5:C6   1.368
C6-C7   1.474
C7=O8   1.209
C6:C9   1.373
C9:S10  1.696
S10:C4  1.728
C1-H11  1.089
C1-H12  1.089
C1-H13  1.085
C7-H14  1.101
C9-H15  1.077

angle      value (degrees)
C1-C2-O3   124.0
C1-C2-C4   116.8
O3-C2-C4   119.1
C2-C4-N5   125.0
C2-C4-S10  119.8
N5-C4-S10  115.2
C4-N5-C6   110.1
N5-C6-C7   119.5
N5-C6-C9   115.3
C7-C6-C9   125.2
C6-C7-O8   123.3
C6-C9-S10  110.3
C9-S10-C4  89.1